Relaxed molecules, calculated positions (Å). Atoms in the order of the SMILES, hydrogens last

O=C(/C=C\c1ccc(Cl)cc1)CCCl:

24
O=C(/C=C\c1ccc(Cl)cc1)CCCl
O 2.632 -0.169 2.004
C 1.974 0.312 1.107
C 1.189 1.555 1.346
C -0.067 1.834 0.965
C -1.023 0.940 0.300
C -1.928 1.467 -0.626
C -2.834 0.650 -1.286
C -2.846 -0.711 -1.003
Cl -3.976 -1.737 -1.816
C -1.976 -1.257 -0.069
C -1.074 -0.426 0.584
C 2.067 -0.227 -0.309
C 2.658 -1.616 -0.374
Cl 1.501 -2.847 0.217
H 1.727 2.292 1.928
H -0.445 2.823 1.200
H -1.915 2.528 -0.841
H -3.527 1.055 -2.009
H -2.006 -2.315 0.146
H -0.414 -0.850 1.328
H 1.107 -0.174 -0.817
H 2.737 0.460 -0.839
H 2.902 -1.892 -1.394
H 3.537 -1.694 0.258

CO/C(C[Si](C)(C)C)=N\Cc1cccs1:

34
CO/C(C[Si](C)(C)C)=N\Cc1cccs1
C 2.214 -1.867 -0.634
O 1.427 -1.476 0.482
C 0.067 -1.568 0.418
C -0.591 -1.793 -0.902
Si -1.086 -0.120 -1.659
C -1.306 -0.365 -3.499
C 0.245 1.147 -1.326
C -2.680 0.418 -0.865
N -0.636 -1.347 1.454
C 0.067 -0.952 2.673
C 0.379 0.513 2.644
C 1.596 1.118 2.496
C 1.512 2.538 2.438
C 0.226 2.985 2.538
S -0.880 1.687 2.704
H 2.070 -2.921 -0.871
H 3.244 -1.706 -0.333
H 2.000 -1.259 -1.510
H -1.515 -2.343 -0.722
H 0.019 -2.372 -1.592
H -0.370 -0.663 -3.974
H -1.644 0.555 -3.978
H -2.047 -1.139 -3.707
H -0.077 2.125 -1.691
H 0.441 1.243 -0.256
H 1.186 0.907 -1.824
H -2.983 1.404 -1.222
H -2.558 0.465 0.217
H -3.486 -0.285 -1.084
H -0.587 -1.182 3.513
H 1.003 -1.496 2.809
H 2.514 0.555 2.418
H 2.362 3.192 2.324
H -0.128 4.001 2.524